Binding of pairs of molecules (computed, gas phase, best geometry found, against the relaxed molecules far apart, from a machine-learned potential, ±0.4 kJ/mol)

pair	binding energy (kJ/mol)	closest contact
O=CCC=S with methylamine (CN)	19.3	H···N 2.30 Å
NC(=O)NC=O with aniline (Nc1ccccc1)	39.3	O···H 2.16 Å
C[P@@H]OC(C)=O with formamide (NC=O)	35.1	O···H 1.97 Å
CC(C)[C@@H]1CO1 with fluoroform (FC(F)F)	20.9	O···H 2.27 Å
vinyl alcohol (C=CO) with acetamide (CC(N)=O)	47.1	H···O 1.78 Å
C=CC(=C)Cl with phenol (Oc1ccccc1)	20.5	Cl···H 2.43 Å
NCCOC=O with ethylene (C=C)	10.3	H···H 2.61 Å
CCC(O)O with phenol (Oc1ccccc1)	41.0	O···H 1.86 Å
methanol (CO) with formamide (NC=O)	42.9	H···O 1.89 Å
guanidinium (NC(N)=[NH2+]) with tetrahydrofuran (C1CCOC1)	94.8	H···O 1.90 Å
COCC(=O)O with formaldehyde (C=O)	36.0	H···O 1.78 Å
COC[C@@H](C)O with hydrogen bromide (Br)	25.3	O···H 1.77 Å